# Computed conformers (gas phase, atoms numbered as in the SMILES, hydrogens last, machine-learned potential, ±0.4 kJ/mol)

## OCCc1ncc(Br)s1

conformer: shape, relative energy (kJ/mol)
1: H10-O1-C2-C3 57°; O1-C2-C3-C4 -67°; C2-C3-C4-N5 33°; hydrogen bond O1-H···N5 2.08 Å, 0.00
2: H10-O1-C2-C3 171°; O1-C2-C3-C4 -67°; C2-C3-C4-N5 -82°, 10.65
3: H10-O1-C2-C3 175°; O1-C2-C3-C4 180°; C2-C3-C4-N5 59°, 12.38
4: H10-O1-C2-C3 75°; O1-C2-C3-C4 65°; C2-C3-C4-N5 92°, 13.59
5: H10-O1-C2-C3 -70°; O1-C2-C3-C4 -178°; C2-C3-C4-N5 75°, 13.94

## O=Cc1cc(C(F)(F)F)cc(C(=O)O)n1

1: O1-C2-C3-C4 0°; C4-C5-C6-F7 88°; C10-C11-C12-O13 0°; C11-C12-O14-H19 0°; hydrogen bond O14-H···N15 2.03 Å, 0.00
2: O1-C2-C3-C4 0°; C4-C5-C6-F7 117°; C10-C11-C12-O13 0°; C11-C12-O14-H19 0°; hydrogen bond O14-H···N15 2.03 Å, 0.01
3: O1-C2-C3-C4 1°; C4-C5-C6-F7 30°; C10-C11-C12-O13 0°; C11-C12-O14-H19 180°, 7.98
4: O1-C2-C3-C4 179°; C4-C5-C6-F7 60°; C10-C11-C12-O13 0°; C11-C12-O14-H19 0°; hydrogen bond O14-H···N15 2.01 Å, 11.85
5: O1-C2-C3-C4 1°; C4-C5-C6-F7 29°; C10-C11-C12-O13 180°; C11-C12-O14-H19 -180°, 12.78

## C[S@@](=O)C(=N)CCl

1: C1-S2-C4-N5 -116°; S2-C4-C6-Cl7 36°; hydrogen bond N5-H···O3 2.06 Å, 0.00
2: C1-S2-C4-N5 54°; S2-C4-C6-Cl7 -178°, 7.60
3: C1-S2-C4-N5 90°; S2-C4-C6-Cl7 85°, 17.85
4: C1-S2-C4-N5 67°; S2-C4-C6-Cl7 -79°, 24.80

## NCOC(=O)c1cccc(CN)c1

1: H14-N1-C2-O3 59°; N1-C2-O3-C4 73°; C2-O3-C4-O5 -1°; O3-C4-C6-C7 -180°; C9-C10-C11-N12 -90°, 0.00
2: H14-N1-C2-O3 -61°; N1-C2-O3-C4 180°; C2-O3-C4-O5 0°; O3-C4-C6-C7 1°; C9-C10-C11-N12 43°, 5.29
3: H14-N1-C2-O3 61°; N1-C2-O3-C4 -180°; C2-O3-C4-O5 0°; O3-C4-C6-C7 -179°; C9-C10-C11-N12 42°, 6.04
4: H14-N1-C2-O3 -61°; N1-C2-O3-C4 180°; C2-O3-C4-O5 0°; O3-C4-C6-C7 1°; C9-C10-C11-N12 91°, 6.38
5: H14-N1-C2-O3 62°; N1-C2-O3-C4 -179°; C2-O3-C4-O5 0°; O3-C4-C6-C7 180°; C9-C10-C11-N12 -96°, 6.79